Computed vibrations of CCO[C@H]1CS[C@@H](C)[C@@](C)(C(F)F)C1, C10H18F2OS (isolated molecules, harmonic):

Frequencies (harmonic, cm-1): 43, 59, 87, 98, 115, 148, 171, 213, 229, 233, 251, 256, 269, 300, 315, 324, 350, 379, 388, 440, 486, 523, 529, 572, 692, 713, 781, 799, 824, 851, 886, 909, 949, 970, 1006, 1037, 1048, 1069, 1086, 1097, 1113, 1126, 1136, 1150, 1167, 1186, 1190, 1239, 1247, 1264, 1290, 1307, 1311, 1338, 1352, 1381, 1400, 1401, 1406, 1412, 1415, 1430, 1444, 1471, 1493, 1497, 1506, 1509, 1509, 1515, 1518, 1533, 2993, 3007, 3029, 3033, 3045, 3050, 3053, 3055, 3064, 3098, 3103, 3115, 3120, 3129, 3130, 3133, 3136, 3146
Zero-point energy: 719 kJ/mol
Entropy at 298.15 K (vibrations below 60 cm^-1 counted as 60): 516.3 J/(mol K)
Rotational constants (GHz): 0.899, 0.378, 0.307